A distorted molecule: computed positions (bohr), relaxed positions (bohr), forces (hartree/bohr, ±0.00018) and work on the way back, half of force times distance (hartree); atoms in the order of the SMILES, hydrogens last

OCC/C=C(\CO)C1CC1:

24
positions, relaxed positions, forces, work
O 0.128 -4.450 3.146 0.128 -4.450 3.146 -0.0041 0.0019 -0.0006 0.0000
C 2.017 -4.948 1.299 2.017 -4.948 1.299 0.0008 -0.0006 -0.0018 0.0000
C 1.568 -3.459 -1.133 1.568 -3.459 -1.133 -0.0003 -0.0009 -0.0002 0.0000
C 1.463 -0.682 -0.600 1.463 -0.682 -0.600 0.0002 0.0007 0.0004 0.0000
C -0.649 0.696 -0.348 -0.649 0.696 -0.348 -0.0002 -0.0028 0.0042 0.0000
C -3.259 -0.411 -0.691 -3.259 -0.411 -0.691 -0.0103 0.0440 -0.0389 0.0000
O -4.564 -1.003 1.452 -4.246 -1.428 1.590 0.0697 -0.1221 0.0659 0.0416
C -0.617 3.414 0.359 -0.617 3.414 0.359 -0.0006 0.0001 0.0003 0.0000
C 1.643 5.071 -0.022 1.643 5.071 -0.022 0.0003 0.0002 -0.0001 0.0000
C -0.640 5.399 -1.689 -0.640 5.399 -1.689 0.0003 -0.0007 0.0001 0.0000
H 0.369 -2.738 3.706 0.369 -2.738 3.706 0.0004 0.0005 0.0006 0.0000
H 1.928 -6.968 0.928 1.928 -6.968 0.928 0.0000 0.0004 0.0002 0.0000
H 3.886 -4.516 2.065 3.886 -4.516 2.065 -0.0004 0.0001 0.0004 0.0000
H 3.106 -3.886 -2.444 3.106 -3.886 -2.444 -0.0003 0.0000 0.0001 0.0000
H -0.182 -4.123 -1.991 -0.182 -4.123 -1.991 0.0004 0.0001 0.0003 0.0000
H 3.264 0.230 -0.235 3.264 0.230 -0.235 0.0003 -0.0001 -0.0005 0.0000
H -3.268 -1.832 -2.187 -3.268 -1.832 -2.187 -0.0007 -0.0056 0.0036 0.0000
H -4.558 1.084 -1.249 -4.558 1.084 -1.249 0.0101 0.0106 -0.0249 0.0000
H -3.193 -2.842 2.050 -3.193 -2.842 2.050 -0.0656 0.0742 -0.0090 0.0000
H -1.792 3.849 1.979 -1.792 3.849 1.979 0.0001 -0.0002 -0.0003 0.0000
H 3.303 4.253 -0.878 3.303 4.253 -0.878 0.0000 0.0001 0.0000 0.0000
H 2.021 6.503 1.379 2.021 6.503 1.379 0.0001 0.0000 0.0000 0.0000
H -1.812 7.046 -1.421 -1.812 7.046 -1.421 0.0000 0.0000 0.0000 0.0000
H -0.481 4.741 -3.615 -0.481 4.741 -3.615 -0.0002 0.0000 0.0003 0.0000

Sum of the work: 0.0416 hartree. Energy above the relaxed shape: 0.0539 hartree